Isomers of C7H15BClNO4S2, calculated (isolated molecules, 298.15 K, from a machine-learned potential, ±0.011 eV)

isomer: enthalpy above the lowest of these (eV)
N[C@H]1[C@H](B(O)O)[C@H](S)[C@](Cl)(CCO)O[C@@H]1S: 0.000
N[C@H]1[C@H](B(O)O)[C@@H](S)[C@](Cl)(CCO)O[C@@H]1S: 0.208
N[C@H]1[C@H](B(O)O)[C@H](S)[C@@](Cl)(CCO)O[C@@H]1S: 0.343
N[C@H]1[C@H](B(O)O)[C@@H](S)[C@@](Cl)(CCO)O[C@@H]1S: 0.374